Bonds broken and formed (calculated, isolated molecules, 298.15 K, bond dissociation enthalpies in kcal/mol, machine-learned potential, ±0.5 kcal/mol):

CCCC=NCO + chloromethane, CCl → CCCC=NC + OCCl; broken N-C in CCCC=NCO 74.6, C-Cl in chloromethane, CCl 83.6; formed N-C in CCCC=NC 73.9, C-Cl in OCCl 83.2; ΔH 158.2 - 157.1 = 1.1 kcal/mol